**Calculated isomers (isolated molecules, 298.15 K)**

C12H13NO (±1 kJ/mol)

| isomer | ΔH relative to the lowest isomer listed (kJ/mol) |
| --- | --- |
| O=C[C@@H]1CCC=C[C@H]1c1ccncc1 | 0 |
| O=C[C@@H]1CCC=C[C@@H]1c1ccncc1 | 8 |

C14H20Cl2N3OPS (±1.3 kJ/mol)

| isomer | ΔH relative to the lowest isomer listed (kJ/mol) |
| --- | --- |
| CP(C)[C@@H]1N[C@@H]2SCCC[C@H]2[C@]1(Cl)NC(=O)c1c[nH]c(Cl)c1 | 0 |
| CP(C)[C@@H]1N[C@@H]2SCCC[C@@H]2[C@]1(Cl)NC(=O)c1c[nH]c(Cl)c1 | 3 |
| CP(C)[C@@H]1N[C@@H]2SCCC[C@@H]2[C@@]1(Cl)NC(=O)c1c[nH]c(Cl)c1 | 11 |
| CP(C)[C@@H]1N[C@@H]2SCCC[C@H]2[C@@]1(Cl)NC(=O)c1c[nH]c(Cl)c1 | 12 |

C12H15NO (±1 kJ/mol)

| isomer | ΔH relative to the lowest isomer listed (kJ/mol) |
| --- | --- |
| C=C(/C=C/c1ccc(N)cc1)CCO | 0 |
| C=C(/C=C\c1ccc(N)cc1)CCO | 22 |

C11H16N6O4 (±1.3 kJ/mol)

| isomer | ΔH relative to the lowest isomer listed (kJ/mol) |
| --- | --- |
| OC[C@@]1([C@@H](NO)c2cnco2)CC[C@@H](Oc2nn[nH]n2)C1 | 0 |
| OC[C@@]1([C@H](NO)c2cnco2)CC[C@H](Oc2nn[nH]n2)C1 | 0 |
| OC[C@@]1([C@H](NO)c2cnco2)CC[C@@H](Oc2nn[nH]n2)C1 | 1 |
| OC[C@@]1([C@@H](NO)c2cnco2)CC[C@H](Oc2nn[nH]n2)C1 | 6 |

C6H10O3 (±0.8 kJ/mol)

| isomer | ΔH relative to the lowest isomer listed (kJ/mol) |
| --- | --- |
| COC/C=C/C(=O)OC | 0 |
| COC/C=C\C(=O)OC | 4 |

C9H13NO3 (±1 kJ/mol)

| isomer | ΔH relative to the lowest isomer listed (kJ/mol) |
| --- | --- |
| CC(=O)N[C@@H]1COC(=O)[C@@H]1C1CC1 | 0 |
| CC(=O)N[C@@H]1COC(=O)[C@H]1C1CC1 | 2 |

C7H10O5 (±2 kJ/mol)

| isomer | ΔH relative to the lowest isomer listed (kJ/mol) |
| --- | --- |
| COC(=O)/C=C/[C@@H](O)OC(C)=O | 0 |
| COCCC(=O)/C=C(\O)C(=O)O | 32 |
| O=C(O)[C@@H](O)C(=O)OCC1CC1 | 35 |

C12H16N4S2 (±1.2 kJ/mol)

| isomer | ΔH relative to the lowest isomer listed (kJ/mol) |
| --- | --- |
| C(=N/c1ncncn1)/[C@@H]1CCC[C@@H]2CSCS[C@H]21 | 0 |
| C(=N/c1ncncn1)/[C@@H]1CCC[C@H]2CSCS[C@H]21 | 4 |
| C(=N/c1ncncn1)/[C@@H]1CCC[C@H]2CSCS[C@@H]21 | 9 |
| C(=N\c1ncncn1)/[C@@H]1CCC[C@@H]2CSCS[C@@H]21 | 14 |